**Enthalpies of homolysis of CC(=O)C1CC(C2CC2)OC1=O, computed (isolated molecules, 298.15 K, machine-learned potential, ±0.02 eV)**

| bond | radicals formed | enthalpy of homolysis (eV) |
| --- | --- | --- |
| C-H | CC(=O)C1CC(C2[CH]C2)OC1=O + [H] (hydrogen atom) | 4.749 |
| C-H | CC(=O)C1CC([C]2CC2)OC1=O + [H] (hydrogen atom) | 4.686 |
| C-H | CC(=O)C1[CH]C(C2CC2)OC1=O + [H] (hydrogen atom) | 4.368 |
| C-C | CC(=O)C1C[CH]OC1=O + [CH]1CC1 | 4.328 |
| C-H | [CH2]C(=O)C1CC(C2CC2)OC1=O + [H] (hydrogen atom) | 4.179 |
| C-H | CC(=O)C1C[C](C2CC2)OC1=O + [H] (hydrogen atom) | 4.152 |
| C-H | CC(=O)[C]1CC(C2CC2)OC1=O + [H] (hydrogen atom) | 3.907 |
| C-C | [CH3] (methyl radical) + O=[C]C1CC(C2CC2)OC1=O | 3.835 |
| C-C | C[C]=O (acetyl radical) + O=C1[CH]CC(C2CC2)O1 | 3.429 |